Calculated positions (Å) and forces (eV/Å, ±0.009), distorted molecules. Atoms in the order of the SMILES, hydrogens last

## C=CC[C@@H]1N[C@H]1NC(C)=O

Energy above the relaxed shape: 0.581 eV

atom,x (Å),y (Å),z (Å),Fx (eV/Å),Fy (eV/Å),Fz (eV/Å)
C1,2.211,1.196,-0.771,-0.003,-0.002,-0.023
C2,1.887,0.776,-1.993,0.011,0.006,-0.018
C3,0.679,-0.052,-2.334,0.100,-0.013,0.040
C4,0.075,-0.782,-1.168,-0.029,0.133,-0.166
N5,-1.311,-1.287,-1.280,-1.976,1.196,-3.718
C6,-1.019,-0.180,-0.381,-0.037,0.218,-0.049
N7,-1.225,-0.529,0.987,-0.019,-0.010,-0.020
C8,-0.739,0.229,2.002,-0.004,-0.006,-0.006
C9,-1.063,-0.252,3.394,-0.012,0.024,-0.009
O10,-0.093,1.243,1.795,-0.001,-0.008,0.003
H11,1.602,0.980,0.097,0.002,0.000,0.009
H12,3.094,1.800,-0.620,0.002,0.002,0.002
H13,2.516,1.053,-2.833,-0.005,-0.002,0.017
H14,-0.084,0.590,-2.787,-0.032,0.007,0.012
H15,0.949,-0.782,-3.102,-0.012,0.001,0.018
H16,0.731,-1.466,-0.645,-0.020,-0.040,-0.017
H17,-1.820,-0.866,-2.302,1.999,-1.462,3.874
H18,-1.339,0.820,-0.642,0.027,-0.014,0.030
H19,-1.729,-1.379,1.165,-0.009,-0.009,0.014
H20,-0.138,-0.311,3.962,0.010,-0.004,0.010
H21,-1.702,0.486,3.873,0.009,-0.007,-0.004
H22,-1.562,-1.218,3.407,-0.001,-0.011,0.002

## NC[SiH2]C(N)=O

Energy above the relaxed shape: 0.257 eV

atom,x (Å),y (Å),z (Å),Fx (eV/Å),Fy (eV/Å),Fz (eV/Å)
N1,-1.129,-1.227,0.291,0.180,0.183,3.258
C2,0.080,-1.279,-0.494,0.253,-1.415,-0.649
Si3,1.270,0.011,0.055,1.406,0.372,0.378
C4,0.455,1.756,0.046,-0.530,-2.926,-0.161
N5,-0.884,1.732,0.005,-1.306,0.531,0.144
O6,1.130,2.731,0.027,1.515,2.577,0.043
H7,-1.790,-1.900,0.002,-0.784,-0.758,-0.541
H8,-0.921,-1.508,1.308,-0.339,0.704,-2.031
H9,0.533,-2.297,-0.503,0.037,0.531,0.030
H10,-0.194,-1.098,-1.531,0.035,0.203,-0.191
H11,1.714,-0.282,1.482,-0.196,0.109,-0.671
H12,2.470,0.004,-0.874,-0.559,0.072,0.502
H13,-1.375,2.620,0.074,0.134,-0.387,-0.053
H14,-1.381,0.856,0.156,0.156,0.202,-0.057

## C=CCOC/C=C\C(=C)C

Energy above the relaxed shape: 9.201 eV

atom,x (Å),y (Å),z (Å),Fx (eV/Å),Fy (eV/Å),Fz (eV/Å)
C1,1.334,2.071,0.846,-10.004,5.708,12.894
C2,2.079,1.730,-0.007,5.491,-8.240,-6.957
C3,2.381,0.163,-0.233,5.510,3.729,0.056
O4,2.103,-0.234,-1.532,-2.386,-1.306,0.923
C5,0.537,-0.614,-1.606,4.407,11.607,-7.607
C6,0.269,-1.589,-0.835,-5.891,-7.943,8.230
C7,-0.911,-1.595,0.056,7.413,-6.957,-1.718
C8,-1.757,-0.657,0.371,-5.648,7.481,-7.223
C9,-2.303,0.079,-0.849,-3.548,2.637,20.774
C10,-2.159,-0.237,1.664,-5.877,-5.022,0.570
H11,0.994,3.284,1.062,0.970,-3.558,-0.708
H12,0.850,1.322,1.777,1.489,2.077,-2.929
H13,2.380,2.291,-0.781,1.378,2.093,-2.457
H14,2.156,-0.374,0.693,-0.717,-0.566,-0.590
H15,3.642,0.220,-0.247,-3.022,-0.523,0.237
H16,0.058,0.495,-1.416,0.523,-2.877,0.010
H17,0.571,-0.637,-2.747,-0.646,-0.721,1.386
H18,0.882,-2.507,-0.738,-0.406,0.758,-0.467
H19,-1.040,-2.579,0.614,0.531,1.178,-0.439
H20,-3.039,0.943,-0.508,1.513,-1.805,-1.081
H21,-2.136,-0.012,-1.686,3.226,-2.385,-14.993
H22,-3.087,0.327,1.784,1.109,0.821,0.022
H23,-1.358,-0.314,2.232,3.460,1.356,3.424
H24,-2.673,-1.359,2.194,1.125,2.454,-1.356

## CP(C)c1ccc(-c2ccc(C(F)(F)F)cc2)s1

Energy above the relaxed shape: 1.523 eV

atom,x (Å),y (Å),z (Å),Fx (eV/Å),Fy (eV/Å),Fz (eV/Å)
C1,0.976,3.259,3.356,-0.018,-0.046,-0.035
P2,0.684,3.999,1.699,-0.189,0.108,-0.066
C3,2.408,3.973,1.066,-0.017,-0.050,-0.020
C4,-0.022,2.581,0.820,4.854,-0.812,2.511
C5,-1.094,2.412,0.156,-7.837,10.391,-1.155
C6,-1.542,1.345,-0.450,-0.241,-4.700,-1.630
C7,-0.592,0.381,-0.224,0.418,-1.209,-0.169
C8,-0.594,-1.009,-0.685,0.062,-0.074,0.028
C9,0.601,-1.712,-0.879,0.019,-0.034,-0.016
C10,0.586,-3.023,-1.324,0.005,0.010,0.000
C11,-0.627,-3.651,-1.591,0.001,-0.026,-0.013
C12,-0.613,-5.074,-2.060,-0.021,-0.006,-0.003
F13,0.194,-5.237,-3.117,0.001,0.000,0.003
F14,-0.165,-5.904,-1.107,0.008,0.005,0.004
F15,-1.826,-5.505,-2.416,0.007,0.010,-0.001
C16,-1.822,-2.970,-1.404,-0.017,-0.004,0.011
C17,-1.804,-1.659,-0.948,0.048,0.041,0.007
S18,0.699,1.016,0.724,0.912,-1.029,0.195
H19,1.562,2.341,3.304,0.006,-0.012,0.002
H20,1.508,3.985,3.972,0.000,0.011,-0.021
H21,0.021,3.045,3.831,-0.011,0.001,0.003
H22,2.882,2.998,1.186,0.002,0.006,-0.005
H23,2.412,4.244,0.011,0.001,0.000,-0.001
H24,2.988,4.717,1.612,-0.027,-0.013,-0.002
H25,-1.830,3.477,0.070,2.002,-2.917,0.233
H26,-2.428,1.171,-1.043,0.044,0.349,0.140
H27,1.546,-1.221,-0.694,-0.001,0.005,0.002
H28,1.515,-3.556,-1.477,-0.003,0.000,0.001
H29,-2.762,-3.462,-1.603,0.002,0.000,-0.003
H30,-2.736,-1.140,-0.777,-0.010,-0.004,-0.002